# Tautomers (calculated, gas phase, 298.15 K, machine-learned potential, ±0.02 eV)

tautomer A,tautomer B,ΔH (A to B) (eV),ΔG (A to B) (eV)
OC=CC=Cc1ccccc1,O=CCC=Cc1ccccc1,-0.121,-0.142
NC(N)N=C(O)c1ccccc1,NC(N)NC(=O)c1ccccc1,-0.440,-0.462
CSC1CCC(O)=C(C(C)(C)C)C1,CSC1CCC(=O)C(C(C)(C)C)C1,-0.506,-0.480
CSC1CC=C(O)C(C(C)(C)C)C1,CSC1CCC(=O)C(C(C)(C)C)C1,-0.475,-0.466
COCCC(=C=O)C(=N)O,COCCC(=C=O)C(N)=O,-0.561,-0.558
CC(C)(C)c1cc(O)[nH]n1,CC(C)(C)c1cc(O)n[nH]1,-0.163,-0.156
CC(C)(C)c1cc(=O)[nH][nH]1,CC(C)(C)c1cc(O)n[nH]1,-0.250,-0.261
CC(C)(C)C1=NN=C(O)C1,CC(C)(C)c1cc(O)n[nH]1,-0.591,-0.590
CC(C)(C)C1=NNC(=O)C1,CC(C)(C)c1cc(O)n[nH]1,0.018,0.037
OCCC=CC(O)=CC(F)(F)F,O=C(C=CCCO)CC(F)(F)F,-0.287,-0.301
O=C(CC=CCO)CC(F)(F)F,O=C(C=CCCO)CC(F)(F)F,-0.103,-0.093
OCC=CC=C(O)CC(F)(F)F,O=C(C=CCCO)CC(F)(F)F,-0.280,-0.278
OCC=CCC(O)=CC(F)(F)F,O=C(C=CCCO)CC(F)(F)F,-0.454,-0.457